Effects of one substituent (calculated, isolated molecules, 298.15 K, machine-learned potential, ±0.5 kcal/mol)

Bond dissociation enthalpy

{"substituent": "amino", "molecule": "C=Cc1ccc2cccc(N)c2c1", "product": "C=Cc1[c]cc2cccc(N)c2c1 + [H]", "bond_dissociation_enthalpy_kcal_per_mol": 112.2}
{"substituent": "methylthio", "molecule": "C=Cc1ccc2cccc(SC)c2c1", "product": "C=Cc1[c]cc2cccc(SC)c2c1 + [H]", "bond_dissociation_enthalpy_kcal_per_mol": 112.3}
{"substituent": "acetamido", "molecule": "C=Cc1ccc2cccc(NC(C)=O)c2c1", "product": "C=Cc1[c]cc2cccc(NC(C)=O)c2c1 + [H]", "bond_dissociation_enthalpy_kcal_per_mol": 112.5}
{"substituent": "ethynyl", "molecule": "C#Cc1cccc2ccc(C=C)cc12", "product": "C#Cc1cccc2c[c]c(C=C)cc12 + [H]", "bond_dissociation_enthalpy_kcal_per_mol": 112.3}
{"substituent": "acetoxy", "molecule": "C=Cc1ccc2cccc(OC(C)=O)c2c1", "product": "C=Cc1[c]cc2cccc(OC(C)=O)c2c1 + [H]", "bond_dissociation_enthalpy_kcal_per_mol": 112.3}
{"substituent": "acetyl", "molecule": "C=Cc1ccc2cccc(C(C)=O)c2c1", "product": "C=Cc1[c]cc2cccc(C(C)=O)c2c1 + [H]", "bond_dissociation_enthalpy_kcal_per_mol": 112.2}
{"substituent": "trifluoromethyl", "molecule": "C=Cc1ccc2cccc(C(F)(F)F)c2c1", "product": "C=Cc1[c]cc2cccc(C(F)(F)F)c2c1 + [H]", "bond_dissociation_enthalpy_kcal_per_mol": 112.4}
{"substituent": "methyl", "molecule": "C=Cc1ccc2cccc(C)c2c1", "product": "C=Cc1[c]cc2cccc(C)c2c1 + [H]", "bond_dissociation_enthalpy_kcal_per_mol": 112.2}
{"substituent": "cyclopropyl", "molecule": "C=Cc1ccc2cccc(C3CC3)c2c1", "product": "C=Cc1[c]cc2cccc(C3CC3)c2c1 + [H]", "bond_dissociation_enthalpy_kcal_per_mol": 112.2}
{"substituent": "methylsulfonyl", "molecule": "C=Cc1ccc2cccc(S(C)(=O)=O)c2c1", "product": "C=Cc1[c]cc2cccc(S(C)(=O)=O)c2c1 + [H]", "bond_dissociation_enthalpy_kcal_per_mol": 112.4}
{"substituent": "ethyl", "molecule": "C=Cc1ccc2cccc(CC)c2c1", "product": "C=Cc1[c]cc2cccc(CC)c2c1 + [H]", "bond_dissociation_enthalpy_kcal_per_mol": 112.3}
{"substituent": "nitro", "molecule": "C=Cc1ccc2cccc([N+](=O)[O-])c2c1", "product": "C=Cc1[c]cc2cccc([N+](=O)[O-])c2c1 + [H]", "bond_dissociation_enthalpy_kcal_per_mol": 112.5}
{"substituent": "tert-butyl", "molecule": "C=Cc1ccc2cccc(C(C)(C)C)c2c1", "product": "C=Cc1[c]cc2cccc(C(C)(C)C)c2c1 + [H]", "bond_dissociation_enthalpy_kcal_per_mol": 112.4}
{"substituent": "phenyl", "molecule": "C=Cc1ccc2cccc(-c3ccccc3)c2c1", "product": "C=Cc1[c]cc2cccc(-c3ccccc3)c2c1 + [H]", "bond_dissociation_enthalpy_kcal_per_mol": 112.2}
{"substituent": "methoxy", "molecule": "C=Cc1ccc2cccc(OC)c2c1", "product": "C=Cc1[c]cc2cccc(OC)c2c1 + [H]", "bond_dissociation_enthalpy_kcal_per_mol": 112.1}
{"substituent": "cyano", "molecule": "C=Cc1ccc2cccc(C#N)c2c1", "product": "C=Cc1[c]cc2cccc(C#N)c2c1 + [H]", "bond_dissociation_enthalpy_kcal_per_mol": 112.4}
{"substituent": "H", "molecule": "C=Cc1ccc2ccccc2c1", "product": "C=Cc1[c]cc2ccccc2c1 + [H]", "bond_dissociation_enthalpy_kcal_per_mol": 112.2}
{"substituent": "formyl", "molecule": "C=Cc1ccc2cccc(C=O)c2c1", "product": "C=Cc1[c]cc2cccc(C=O)c2c1 + [H]", "bond_dissociation_enthalpy_kcal_per_mol": 112.2}
{"substituent": "carboxy", "molecule": "C=Cc1ccc2cccc(C(=O)O)c2c1", "product": "C=Cc1[c]cc2cccc(C(=O)O)c2c1 + [H]", "bond_dissociation_enthalpy_kcal_per_mol": 112.3}
{"substituent": "fluoro", "molecule": "C=Cc1ccc2cccc(F)c2c1", "product": "C=Cc1[c]cc2cccc(F)c2c1 + [H]", "bond_dissociation_enthalpy_kcal_per_mol": 112.2}

{"substituent": "hydroxy", "molecule": "CN(CO)C(=O)CCCl", "product": "[CH2]N(CO)C(=O)CCCl + [H]", "bond_dissociation_enthalpy_kcal_per_mol": 92.9}
{"substituent": "cyclobutyl", "molecule": "CN(CC1CCC1)C(=O)CCCl", "product": "[CH2]N(CC1CCC1)C(=O)CCCl + [H]", "bond_dissociation_enthalpy_kcal_per_mol": 91.8}
{"substituent": "H", "molecule": "CN(C)C(=O)CCCl", "product": "[CH2]N(C)C(=O)CCCl + [H]", "bond_dissociation_enthalpy_kcal_per_mol": 92.2}
{"substituent": "methoxycarbonyl", "molecule": "COC(=O)CN(C)C(=O)CCCl", "product": "[CH2]N(CC(=O)OC)C(=O)CCCl + [H]", "bond_dissociation_enthalpy_kcal_per_mol": 94.6}
{"substituent": "4-methylphenyl", "molecule": "Cc1ccc(CN(C)C(=O)CCCl)cc1", "product": "[CH2]N(Cc1ccc(C)cc1)C(=O)CCCl + [H]", "bond_dissociation_enthalpy_kcal_per_mol": 92.7}
{"substituent": "ethynyl", "molecule": "C#CCN(C)C(=O)CCCl", "product": "C#CCN([CH2])C(=O)CCCl + [H]", "bond_dissociation_enthalpy_kcal_per_mol": 94.4}

Deprotonation enthalpy

{"substituent": "dimethylphosphino", "molecule": "CP(C)C(CC=O)CS(C)(=O)=O", "product": "CP(C)C([CH-]S(C)(=O)=O)CC=O", "deprotonation_enthalpy_kcal_per_mol": 357.1}
{"substituent": "H", "molecule": "CS(=O)(=O)CCCC=O", "product": "CS(=O)(=O)[CH-]CCC=O", "deprotonation_enthalpy_kcal_per_mol": 364.4}
{"substituent": "aminomethyl", "molecule": "CS(=O)(=O)CC(CN)CC=O", "product": "CS(=O)(=O)[CH-]C(CN)CC=O", "deprotonation_enthalpy_kcal_per_mol": 359.6}
{"substituent": "propynyl", "molecule": "CC#CC(CC=O)CS(C)(=O)=O", "product": "CC#CC([CH-]S(C)(=O)=O)CC=O", "deprotonation_enthalpy_kcal_per_mol": 359.0}
{"substituent": "methyl", "molecule": "CC(CC=O)CS(C)(=O)=O", "product": "CC([CH-]S(C)(=O)=O)CC=O", "deprotonation_enthalpy_kcal_per_mol": 361.7}
{"substituent": "4-pyridyl", "molecule": "CS(=O)(=O)CC(CC=O)c1ccncc1", "product": "CS(=O)(=O)[CH-]C(CC=O)c1ccncc1", "deprotonation_enthalpy_kcal_per_mol": 356.0}
{"substituent": "hydroxy", "molecule": "CS(=O)(=O)CC(O)CC=O", "product": "CS(=O)(=O)[CH-]C(O)CC=O", "deprotonation_enthalpy_kcal_per_mol": 355.5}
{"substituent": "phenyl", "molecule": "CS(=O)(=O)CC(CC=O)c1ccccc1", "product": "CS(=O)(=O)[CH-]C(CC=O)c1ccccc1", "deprotonation_enthalpy_kcal_per_mol": 359.9}